## Enthalpies of homolysis of COC(=O)CC(=O)OC(=O)CF, calculated (gas phase, 298.15 K, ±0.5 kcal/mol)

| bond | radicals formed | enthalpy of homolysis (kcal/mol) |
| --- | --- | --- |
| C-C | [CH2]C(=O)OC + O=[C]OC(=O)CF | 86.3 |
| C-C | CO[C]=O + [CH2]C(=O)OC(=O)CF | 88.5 |
| C-C | COC(=O)CC(=O)O[C]=O + [CH2]F | 89.4 |
| C-O | methyl radical ([CH3]) + [O]C(=O)CC(=O)OC(=O)CF | 91.0 |
| C-O | COC(=O)CC([O])=O + O=[C]CF | 91.9 |
| C-O | COC(=O)C[C]=O + [O]C(=O)CF | 93.1 |
| C-H | COC(=O)CC(=O)OC(=O)[CH]F + hydrogen atom ([H]) | 93.9 |
| C-H | COC(=O)[CH]C(=O)OC(=O)CF + hydrogen atom ([H]) | 94.6 |
| C-O | methoxy radical (C[O]) + O=[C]CC(=O)OC(=O)CF | 101.8 |
| C-H | [CH2]OC(=O)CC(=O)OC(=O)CF + hydrogen atom ([H]) | 101.9 |
| C-F | [CH2]C(=O)OC(=O)CC(=O)OC + fluorine atom ([F]) | 104.6 |